**Computed bond dissociation enthalpy by substituent (gas phase, 298.15 K, from a machine-learned potential, ±0.6 kcal/mol)**

substituent: molecule, product, bond dissociation enthalpy (kcal/mol)
- dimethylamino: CC(=O)COC(=O)c1cccc(N(C)C)c1, CC(=O)COC(=O)c1cc[c]c(N(C)C)c1 + [H], 111.4
- tert-butyl: CC(=O)COC(=O)c1cccc(C(C)(C)C)c1, CC(=O)COC(=O)c1cc[c]c(C(C)(C)C)c1 + [H], 111.5
- methyl: CC(=O)COC(=O)c1cccc(C)c1, CC(=O)COC(=O)c1cc[c]c(C)c1 + [H], 112.7
- H: CC(=O)COC(=O)c1ccccc1, CC(=O)COC(=O)c1cc[c]cc1 + [H], 112.8
- amino: CC(=O)COC(=O)c1cccc(N)c1, CC(=O)COC(=O)c1cc[c]c(N)c1 + [H], 113.3
- methylthio: CSc1cccc(C(=O)OCC(C)=O)c1, CSc1[c]ccc(C(=O)OCC(C)=O)c1 + [H], 113.4
- acetamido: CC(=O)COC(=O)c1cccc(NC(C)=O)c1, CC(=O)COC(=O)c1cc[c]c(NC(C)=O)c1 + [H], 113.4
- mercapto: CC(=O)COC(=O)c1cccc(S)c1, CC(=O)COC(=O)c1cc[c]c(S)c1 + [H], 113.5
- hydroxymethyl: CC(=O)COC(=O)c1cccc(CO)c1, CC(=O)COC(=O)c1cc[c]c(CO)c1 + [H], 113.5
- hydroxy: CC(=O)COC(=O)c1cccc(O)c1, CC(=O)COC(=O)c1cc[c]c(O)c1 + [H], 113.9
- trifluoromethyl: CC(=O)COC(=O)c1cccc(C(F)(F)F)c1, CC(=O)COC(=O)c1cc[c]c(C(F)(F)F)c1 + [H], 114.2
- fluoro: CC(=O)COC(=O)c1cccc(F)c1, CC(=O)COC(=O)c1cc[c]c(F)c1 + [H], 115.3